**Conformers of O=C(/C=C\Oc1ccccc1)CCCO, computed (gas phase, atoms numbered as in the SMILES, hydrogens last, ±0.1 kcal/mol)**

conformer: shape | relative energy (kcal/mol)
1: O1-C2-C3-C4 -178°; C3-C4-O5-C6 166°; C4-O5-C6-C7 -39°; O1-C2-C12-C13 -5°; C2-C12-C13-C14 70°; hydrogen bond O15-H···O1 1.86 Å | 0.00
2: O1-C2-C3-C4 -177°; C3-C4-O5-C6 159°; C4-O5-C6-C7 -36°; O1-C2-C12-C13 99°; C2-C12-C13-C14 -69°; hydrogen bond O15-H···O1 2.14 Å | 0.24
3: O1-C2-C3-C4 177°; C3-C4-O5-C6 160°; C4-O5-C6-C7 -36°; O1-C2-C12-C13 7°; C2-C12-C13-C14 73° | 0.89
4: O1-C2-C3-C4 -177°; C3-C4-O5-C6 -162°; C4-O5-C6-C7 36°; O1-C2-C12-C13 -6°; C2-C12-C13-C14 -74° | 1.17
5: O1-C2-C3-C4 -180°; C3-C4-O5-C6 -163°; C4-O5-C6-C7 -146°; O1-C2-C12-C13 -2°; C2-C12-C13-C14 175° | 1.64